Deprotonation enthalpies (calculated, gas phase, 298.15 K, ±0.02 eV):

CN(C)N1CCCC1=O:

ion formed: atom, deprotonation enthalpy (eV)
- CN(C)N1CC[CH-]C1=O: C, 16.152

COc1ccc(C=NC(C)=O)cc1:

- [CH2-]C(=O)N=Cc1ccc(OC)cc1: C, 15.686

C#Cc1oc(-c2ccccc2)cc1F:

- [C-]#Cc1oc(-c2ccccc2)cc1F: C, 15.741